Bond strengths (calculated, gas phase, 298.15 K, machine-learned potential, ±0.018 eV):

C=CC(O)CC:

bond: radicals formed | bond dissociation enthalpy (eV)
C-C: [CH]=C + CC[CH]O | 4.230
C-O: C=C[CH]CC + [OH] | 3.550
C-C: C=C[CH]O + [CH2]C | 3.071
C-C: [CH2]C(O)C=C + [CH3] | 3.940
C-H: [CH]=CC(O)CC + [H] | 4.817
C-H: C=[C]C(O)CC + [H] | 4.732
C-H: C=C[C](O)CC + [H] | 3.420
O-H: C=CC([O])CC + [H] | 4.618
C-H: C=CC(O)[CH]C + [H] | 4.325
C-H: [CH2]CC(O)C=C + [H] | 4.403

C=CC(O)CS(C)(=O)=O:

C-C: [CH]=C + CS(=O)(=O)C[CH]O | 4.073
C-O: C=C[CH]CS(C)(=O)=O + [OH] | 3.529
C-C: C=C[CH]O + [CH2]S(C)(=O)=O | 3.273
C-S: [CH2]C(O)C=C + C[S](=O)=O | 3.218
C-S: C=CC(O)C[S](=O)=O + [CH3] | 3.135
C-H: [CH]=CC(O)CS(C)(=O)=O + [H] | 4.837
C-H: C=[C]C(O)CS(C)(=O)=O + [H] | 4.777
C-H: C=C[C](O)CS(C)(=O)=O + [H] | 3.349
O-H: C=CC([O])CS(C)(=O)=O + [H] | 4.735
C-H: C=CC(O)[CH]S(C)(=O)=O + [H] | 4.445
C-H: [CH2]S(=O)(=O)CC(O)C=C + [H] | 4.545

C=CCC(C)O:

C-C: [CH]=C + [CH2]C(C)O | 4.437
C-C: [CH2]C=C + C[CH]O | 3.172
C-C: C=CC[CH]O + [CH3] | 3.782
C-O: C=CC[CH]C + [OH] | 4.215
C-H: [CH]=CCC(C)O + [H] | 4.828
C-H: C=[C]CC(C)O + [H] | 4.674
C-H: C=C[CH]C(C)O + [H] | 3.804
C-H: C=CC[C](C)O + [H] | 4.071
C-H: [CH2]C(O)CC=C + [H] | 4.458
O-H: C=CCC(C)[O] + [H] | 4.669